Distorted molecules, calculated positions (Å), displacements from the relaxed shape (Å), forces (meV/Å, ±9) and work on the way back, half of force times distance (meV). Atoms in the order of the SMILES, hydrogens last

## C#CCc1ccc(COC)cc1

| atom | x (Å) | y (Å) | z (Å) | dx (Å) | dy (Å) | dz (Å) | Fx (meV/Å) | Fy (meV/Å) | Fz (meV/Å) | work (meV) |
| --- | --- | --- | --- | --- | --- | --- | --- | --- | --- | --- |
| C1 | -0.099 | -4.382 | -0.627 | 0.020 | 0.024 | 0.015 | 135 | -1504 | 871 | 10 |
| C2 | -0.256 | -3.461 | -1.388 | 0.017 | -0.018 | -0.038 | -176 | 807 | -86 | 7 |
| C3 | -0.447 | -2.242 | -2.215 | 0.010 | 0.019 | -0.020 | 473 | -166 | 1498 | 14 |
| C4 | -0.218 | -0.943 | -1.406 | 0.038 | 0.031 | 0.022 | -3474 | -2278 | -940 | 112 |
| C5 | -1.337 | -0.331 | -0.765 | -0.005 | 0.020 | 0.031 | 206 | -2280 | -1454 | 46 |
| C6 | -1.109 | 0.784 | -0.073 | 0.037 | -0.034 | -0.001 | -1139 | 2590 | 1634 | 66 |
| C7 | 0.168 | 1.377 | 0.030 | 0.046 | -0.010 | -0.011 | -2114 | 1443 | 1458 | 64 |
| C8 | 0.325 | 2.672 | 0.865 | 0.017 | 0.008 | 0.043 | 238 | -654 | -1601 | 35 |
| O9 | -0.334 | 2.647 | 2.076 | 0.006 | 0.000 | -0.001 | 276 | -614 | 804 | 0 |
| C10 | 0.288 | 1.708 | 2.959 | 0.028 | -0.026 | -0.012 | -2548 | 505 | 562 | 46 |
| C11 | 1.168 | 0.778 | -0.609 | -0.028 | 0.016 | -0.025 | 3078 | 312 | 14 | 41 |
| C12 | 0.976 | -0.392 | -1.321 | -0.032 | 0.014 | -0.004 | 3898 | 14 | -583 | 61 |
| H13 | 0.016 | -5.276 | 0.013 | -0.001 | -0.022 | 0.032 | -122 | 1278 | -868 | 28 |
| H14 | 0.252 | -2.313 | -3.021 | 0.006 | -0.004 | 0.007 | 414 | 191 | -618 | 1 |
| H15 | -1.439 | -2.269 | -2.622 | 0.020 | 0.015 | 0.000 | -524 | 118 | -238 | 4 |
| H16 | -2.328 | -0.809 | -0.856 | -0.009 | -0.022 | 0.016 | 634 | 456 | 126 | 7 |
| H17 | -1.963 | 1.300 | 0.412 | 0.021 | 0.007 | -0.010 | 695 | -376 | -203 | -7 |
| H18 | -0.132 | 3.492 | 0.333 | -0.005 | -0.011 | 0.052 | -27 | 278 | -387 | 12 |
| H19 | 1.404 | 2.875 | 0.940 | 0.024 | 0.014 | -0.010 | -85 | 44 | 283 | 2 |
| H20 | 1.280 | 1.998 | 3.134 | -0.030 | 0.005 | -0.009 | 1613 | 220 | 203 | 25 |
| H21 | -0.293 | 1.817 | 3.896 | -0.009 | 0.013 | -0.013 | 478 | -345 | -442 | 2 |
| H22 | 0.203 | 0.696 | 2.579 | -0.003 | -0.013 | -0.018 | 132 | -149 | -34 | -1 |
| H23 | 2.201 | 1.175 | -0.498 | 0.014 | -0.012 | -0.003 | -790 | -253 | -216 | 4 |
| H24 | 1.905 | -0.865 | -1.745 | 0.051 | 0.020 | 0.050 | -1271 | 360 | 218 | 23 |

Sum of the work: 600 meV. Energy above the relaxed shape: 585 meV

## CN(C)[C@H]1CC[C@@H](c2ccc(C#N)cc2)C1

| atom | x (Å) | y (Å) | z (Å) | dx (Å) | dy (Å) | dz (Å) | Fx (meV/Å) | Fy (meV/Å) | Fz (meV/Å) | work (meV) |
| --- | --- | --- | --- | --- | --- | --- | --- | --- | --- | --- |
| C1 | -1.717 | -3.728 | 0.887 | 0.116 | -0.016 | -0.010 | -7028 | 46 | -1559 | 400 |
| N2 | -0.657 | -2.941 | 0.977 | 0.014 | -0.103 | 0.054 | 3380 | 5208 | -3890 | 350 |
| C3 | 0.517 | -3.696 | 0.748 | -0.013 | -0.063 | 0.019 | -1638 | 275 | -5946 | 55 |
| C4 | -0.706 | -1.851 | -0.197 | 0.072 | -0.052 | -0.108 | -542 | 3736 | 9361 | 622 |
| C5 | -1.897 | -0.790 | 0.209 | 0.105 | 0.109 | 0.106 | -2714 | -4621 | -4601 | 638 |
| C6 | -1.635 | 0.447 | -0.623 | 0.033 | 0.039 | 0.013 | 121 | -2161 | -2217 | 55 |
| C7 | -0.129 | 0.445 | -0.992 | 0.010 | 0.063 | -0.096 | 446 | -1892 | 2898 | 196 |
| C8 | 0.572 | 1.699 | -0.497 | 0.002 | 0.023 | 0.109 | 1932 | -2351 | -9362 | 535 |
| C9 | 1.486 | 2.293 | -1.683 | 0.131 | -0.002 | -0.106 | -2744 | 2839 | 14325 | 942 |
| C10 | 1.960 | 3.465 | -1.345 | -0.066 | -0.017 | -0.036 | 4180 | 1031 | -4707 | 62 |
| C11 | 1.882 | 4.015 | -0.113 | -0.032 | -0.053 | -0.063 | 1257 | 3862 | 3579 | 235 |
| C12 | 2.563 | 5.292 | 0.167 | -0.038 | -0.001 | -0.070 | 2988 | 3574 | 1233 | 102 |
| N13 | 3.198 | 6.276 | 0.504 | 0.042 | -0.006 | 0.032 | -3010 | -4375 | -1633 | 76 |
| C14 | 1.243 | 3.513 | 0.958 | 0.112 | 0.053 | 0.022 | -4772 | -3152 | 2363 | 325 |
| C15 | 0.360 | 2.279 | 0.613 | -0.109 | 0.002 | -0.039 | 2093 | 3816 | 5617 | 220 |
| C16 | 0.453 | -0.860 | -0.154 | 0.082 | -0.064 | -0.101 | -1675 | 2143 | 1908 | 234 |
| H17 | -1.701 | -4.405 | 1.654 | 0.011 | 0.085 | 0.005 | 282 | -2648 | 1394 | 108 |
| H18 | -2.659 | -3.163 | 1.210 | 0.075 | -0.012 | 0.079 | 960 | -354 | -610 | -14 |
| H19 | -2.026 | -4.121 | -0.146 | -0.058 | 0.076 | -0.063 | 804 | -133 | 1166 | 65 |
| H20 | 1.304 | -3.085 | 0.818 | -0.114 | -0.068 | -0.025 | 3236 | 2056 | 223 | 257 |
| H21 | 0.568 | -4.248 | -0.344 | 0.009 | -0.141 | -0.077 | -262 | 1058 | 2342 | 166 |
| H22 | 0.507 | -4.344 | 1.463 | -0.058 | 0.076 | -0.017 | 617 | -4509 | 4063 | 224 |
| H23 | -0.825 | -2.094 | -1.119 | -0.005 | 0.160 | -0.021 | -1129 | -2965 | -5760 | 174 |
| H24 | -3.007 | -1.360 | -0.212 | -0.082 | -0.011 | 0.042 | 2965 | 1641 | 964 | 110 |
| H25 | -2.153 | -0.781 | 1.219 | -0.042 | -0.061 | 0.044 | 524 | 606 | 1837 | -11 |
| H26 | -2.218 | 0.417 | -1.608 | -0.012 | -0.066 | -0.028 | 552 | 172 | 1553 | 31 |
| H27 | -1.900 | 1.262 | -0.063 | 0.052 | -0.016 | -0.018 | -629 | 2337 | 907 | 43 |
| H28 | -0.003 | 0.110 | -2.005 | -0.033 | -0.030 | -0.058 | 299 | 876 | -751 | -4 |
| H29 | 1.322 | 1.865 | -2.443 | -0.121 | 0.021 | 0.113 | -1089 | -5565 | -10633 | 593 |
| H30 | 2.747 | 3.885 | -2.084 | 0.114 | -0.070 | -0.017 | -1674 | 58 | 1196 | 108 |
| H31 | 1.013 | 3.879 | 2.095 | -0.035 | -0.040 | 0.185 | 1302 | -287 | -3295 | 322 |
| H32 | -0.201 | 1.782 | 1.410 | -0.066 | -0.030 | -0.011 | -37 | 483 | -223 | 5 |
| H33 | 0.430 | -0.444 | 0.930 | -0.093 | 0.045 | -0.055 | 709 | -951 | -1544 | 12 |
| H34 | 1.424 | -1.225 | -0.445 | 0.109 | -0.043 | -0.010 | 301 | 143 | -197 | -14 |

Sum of the work: 7220 meV. Energy above the relaxed shape: 7490 meV

## COCCC(=O)OO

| atom | x (Å) | y (Å) | z (Å) | dx (Å) | dy (Å) | dz (Å) | Fx (meV/Å) | Fy (meV/Å) | Fz (meV/Å) | work (meV) |
| --- | --- | --- | --- | --- | --- | --- | --- | --- | --- | --- |
| C1 | -2.497 | -0.422 | 0.550 | -0.055 | 0.011 | 0.018 | 1658 | 2011 | -2931 | 61 |
| O2 | -1.159 | -0.630 | 0.029 | -0.033 | 0.040 | -0.057 | -306 | -2226 | 2343 | 106 |
| C3 | -0.614 | 0.328 | -0.745 | 0.068 | -0.013 | 0.040 | -3035 | 735 | -3741 | 183 |
| C4 | 0.803 | 0.064 | -1.038 | 0.029 | -0.003 | 0.048 | 1329 | 1077 | -1895 | 28 |
| C5 | 1.651 | 0.275 | 0.238 | 0.052 | 0.041 | 0.082 | -741 | -7270 | -7669 | 483 |
| O6 | 1.556 | 1.126 | 0.959 | 0.041 | -0.006 | 0.000 | -142 | 6142 | 5719 | 21 |
| O7 | 2.493 | -0.794 | 0.264 | -0.012 | -0.042 | -0.009 | 1103 | 1092 | 2068 | 39 |
| O8 | 3.384 | -0.553 | 1.472 | 0.065 | -0.005 | 0.032 | 12 | -1466 | -1336 | 17 |
| H9 | -2.488 | 0.597 | 0.978 | 0.016 | 0.090 | -0.109 | -441 | -737 | 498 | 64 |
| H10 | -3.145 | -0.386 | -0.352 | -0.004 | 0.008 | -0.043 | -128 | -132 | 633 | 14 |
| H11 | -2.704 | -1.260 | 1.151 | 0.011 | -0.004 | -0.034 | -338 | -538 | 968 | 17 |
| H12 | -1.289 | 0.352 | -1.738 | -0.025 | 0.019 | -0.024 | 1667 | 64 | 1287 | 36 |
| H13 | -0.760 | 1.295 | -0.381 | 0.028 | -0.030 | -0.065 | -121 | 1792 | 1139 | 66 |
| H14 | 0.808 | -0.955 | -1.462 | -0.096 | -0.020 | 0.023 | 800 | 454 | 332 | 39 |
| H15 | 1.215 | 0.849 | -1.869 | 0.070 | 0.064 | -0.050 | -1015 | -1908 | 1979 | 146 |
| H16 | 2.954 | 0.237 | 1.788 | 0.051 | -0.027 | -0.010 | -302 | 911 | 607 | 23 |

Sum of the work: 1342 meV. Energy above the relaxed shape: 1354 meV